Conformers (computed, isolated molecules, atoms numbered as in the SMILES, hydrogens last, machine-learned potential, ±0.1 kcal/mol):

CC(C)/C=C\[C@@H](C=O)c1ccc([N+](=O)[O-])cc1:

conformer: shape | energy above the lowest (kcal/mol)
- 1: C1-C2-C4-C5 -131°; C4-C5-C6-C7 172°; C5-C6-C7-O8 6°; C5-C6-C9-C10 -51°; C11-C12-N13-O14 179° | 0.00
- 2: C1-C2-C4-C5 123°; C4-C5-C6-C7 73°; C5-C6-C7-O8 -112°; C5-C6-C9-C10 132°; C11-C12-N13-O14 1° | 0.36
- 3: C1-C2-C4-C5 124°; C4-C5-C6-C7 127°; C5-C6-C7-O8 -127°; C5-C6-C9-C10 7°; C11-C12-N13-O14 180° | 0.58

CC(C)/C=C/[C@@H](N)C=O:

- 1: C1-C2-C4-C5 -120°; C4-C5-C6-N7 129°; C5-C6-N7-H20 155°; C5-C6-C8-O9 -135° | 0.00
- 2: C1-C2-C4-C5 2°; C4-C5-C6-N7 132°; C5-C6-N7-H20 155°; C5-C6-C8-O9 -135° | 0.21
- 3: C1-C2-C4-C5 119°; C4-C5-C6-N7 5°; C5-C6-N7-H20 178°; C5-C6-C8-O9 -127° | 0.37
- 4: C1-C2-C4-C5 123°; C4-C5-C6-N7 6°; C5-C6-N7-H20 179°; C5-C6-C8-O9 -126° | 0.59
- 5: C1-C2-C4-C5 120°; C4-C5-C6-N7 130°; C5-C6-N7-H20 155°; C5-C6-C8-O9 -124° | 0.64

CC(C)/C=C\[C@@H](N)C=O:

- 1: C1-C2-C4-C5 -127°; C4-C5-C6-N7 142°; C5-C6-N7-H20 -87°; C5-C6-C8-O9 -133° | 0.00
- 2: C1-C2-C4-C5 -128°; C4-C5-C6-N7 158°; C5-C6-N7-H20 -169°; C5-C6-C8-O9 101° | 0.26
- 3: C1-C2-C4-C5 -123°; C4-C5-C6-N7 167°; C5-C6-N7-H20 179°; C5-C6-C8-O9 113° | 0.88
- 4: C1-C2-C4-C5 -116°; C4-C5-C6-N7 -77°; C5-C6-N7-H20 45°; C5-C6-C8-O9 -134° | 0.91
- 5: C1-C2-C4-C5 -120°; C4-C5-C6-N7 110°; C5-C6-N7-H20 -68°; C5-C6-C8-O9 10° | 1.59

CC(C)/C=C/[C@@H]([SiH3])C=O:

- 1: C1-C2-C4-C5 119°; C4-C5-C6-Si7 93°; C5-C6-C8-O9 -21° | 0.00
- 2: C1-C2-C4-C5 123°; C4-C5-C6-Si7 92°; C5-C6-C8-O9 -20° | 0.19
- 3: C1-C2-C4-C5 -122°; C4-C5-C6-Si7 94°; C5-C6-C8-O9 -21° | 0.24
- 4: C1-C2-C4-C5 118°; C4-C5-C6-Si7 104°; C5-C6-C8-O9 149° | 0.64
- 5: C1-C2-C4-C5 118°; C4-C5-C6-Si7 -90°; C5-C6-C8-O9 -132° | 1.24

CC(C)/C=C\[C@@H]([SiH3])C=O:

- 1: C1-C2-C4-C5 110°; C4-C5-C6-Si7 85°; C5-C6-C8-O9 -20° | 0.00
- 2: C1-C2-C4-C5 116°; C4-C5-C6-Si7 89°; C5-C6-C8-O9 151° | 0.59
- 3: C1-C2-C4-C5 121°; C4-C5-C6-Si7 -79°; C5-C6-C8-O9 -149° | 1.53
- 4: C1-C2-C4-C5 120°; C4-C5-C6-Si7 -71°; C5-C6-C8-O9 -14° | 1.63
- 5: C1-C2-C4-C5 14°; C4-C5-C6-Si7 90°; C5-C6-C8-O9 -19° | 3.38

CC(C)/C=C/CC=O:

- 1: C1-C2-C4-C5 120°; C4-C5-C6-C7 109°; C5-C6-C7-O8 115° | 0.00
- 2: C1-C2-C4-C5 -1°; C4-C5-C6-C7 108°; C5-C6-C7-O8 113° | 0.27
- 3: C1-C2-C4-C5 -3°; C4-C5-C6-C7 -111°; C5-C6-C7-O8 -118° | 0.31
- 4: C1-C2-C4-C5 -3°; C4-C5-C6-C7 124°; C5-C6-C7-O8 2° | 0.36
- 5: C1-C2-C4-C5 118°; C4-C5-C6-C7 113°; C5-C6-C7-O8 -127° | 0.44